## Geometry, computed (isolated molecules, Å, at the energy minimum)

### C[C@@H](CS(C)(=O)=O)OC(=O)Cc1ccncc1, C11H15NO4S

32
C11H15NO4S
O 2.9192 0.3179 0.3563
H -2.6641 0.6341 -1.0153
H 2.7351 -2.6265 -2.2390
H -0.3422 -2.3248 -1.6797
O -1.6350 -0.3542 -3.4979
H -1.4834 3.5760 0.1501
C -1.3812 2.7662 0.8604
H 0.5107 -1.7451 -3.1154
C -2.3733 1.4302 2.4101
O 1.0196 -0.8544 0.0526
C -2.0078 -0.2305 -0.9392
C -0.0559 1.0695 1.9115
H -1.1770 -0.0914 3.3399
C 0.2273 -1.4922 -2.0937
H 3.2901 -2.1147 -0.6433
H -2.5786 -1.1493 -1.0424
C 1.2404 0.3211 2.0842
C 1.4659 -1.1852 -1.2813
O -0.1270 1.0998 -2.1590
H 0.6849 2.4280 0.4041
H 1.9626 -0.3078 -1.6896
H 1.9183 -3.2312 -0.7898
H -1.4497 -0.2029 -0.0083
H 1.0688 -0.5890 2.6588
C -1.1960 0.7227 2.6278
H 1.9744 0.9296 2.6084
S -0.8902 -0.1085 -2.2973
C 2.4118 -2.3663 -1.2320
C 1.8473 -0.0530 0.7539
C -0.1586 2.1251 1.0099
H -3.2719 1.1717 2.9558
N -2.4843 2.4352 1.5390

Rotational constants (GHz): 0.557, 0.392, 0.271

### C[C@@H](C[S@@](C)=O)OC(=O)CB(O)O, C6H13BO5S

26
C6H13BO5S
O 0.6241 -0.8954 1.4231
H 1.6925 1.0946 2.8469
C 1.2778 -0.5073 -1.1834
O -0.2778 2.4201 3.8372
C -2.6798 -0.8603 -2.1482
H -3.5337 -0.2299 -2.3810
C 0.9769 0.2094 1.0881
H -2.4604 -1.5195 -2.9860
H -1.5167 1.4651 1.0479
C 2.2875 -1.6123 -0.9321
O -1.5143 1.8190 1.9508
H -1.1459 2.7288 4.1058
O 1.3322 0.5219 -0.1791
H -0.5111 -1.5295 -0.4839
H 1.5664 0.0370 -2.0832
H 1.5573 2.2178 1.4922
O -1.6456 1.0257 -0.6584
C -0.1295 -1.0515 -1.3845
H -0.1128 -1.7661 -2.2103
H -2.8664 -1.4253 -1.2370
H 3.2662 -1.1752 -0.7430
H 2.0006 -2.2225 -0.0814
H 2.3610 -2.2429 -1.8179
C 1.0710 1.3860 2.0004
B -0.3272 1.8726 2.5871
S -1.2924 0.2396 -1.8701

Rotational constants (GHz): 0.936, 0.501, 0.362

### C[C@@H](C[S@@](C)=O)OC(=O)CC(=O)O, C7H12O5S

25
C7H12O5S
H -2.9846 0.4653 2.3761
C 1.6091 0.0635 0.5753
O -1.7969 -0.6505 -1.3450
H 2.5860 1.2614 2.0551
C 0.4206 -0.3813 1.4115
S -0.8278 0.9239 1.5821
C 0.1507 -0.4616 -2.7569
C 0.9182 -0.8118 -1.5103
C 2.2609 1.3512 1.0205
H -0.0442 -1.2537 0.9541
H 1.5627 2.1835 0.9641
H 0.7282 -0.6162 2.4321
H 2.3323 -0.7505 0.5475
H -2.9718 -0.0462 -3.2067
O -0.4378 1.7185 2.7759
C -2.1520 -0.1736 2.0929
O -2.0485 -0.0535 -3.4904
C -1.3187 -0.4065 -2.4215
H 0.3081 -1.2241 -3.5160
O 1.2402 -1.9286 -1.2024
H -1.8232 -0.7600 2.9493
O 1.1403 0.2856 -0.7777
H 3.1225 1.5659 0.3922
H 0.4537 0.5052 -3.1535
H -2.4280 -0.8059 1.2516

Rotational constants (GHz): 0.956, 0.506, 0.391

### C[C@@H](C[S@](C)=O)OC(=O)CC(=O)O, C7H12O5S

25
C7H12O5S
H -2.6626 1.4504 1.6964
C -1.3236 0.6648 0.2592
O -0.4653 -2.0038 0.4385
C -0.1885 -1.8894 -2.1680
S 0.6215 -2.1000 -0.5852
O -0.4861 -0.7584 2.8567
H 2.3863 1.9112 0.3003
H 1.2734 2.8578 -0.6942
H -0.8601 -1.0354 -2.1217
C 1.5929 -0.5696 -0.5528
C 1.8235 1.9214 -0.6317
H 0.2541 0.7942 -1.5805
H -2.7525 -0.2938 1.4485
H -0.7532 -2.8023 -2.3384
O -1.8430 0.6007 -0.8240
C 0.8590 0.7565 -0.6768
C -2.0704 0.5481 1.5621
H -0.5148 -1.2492 2.0116
O -0.0098 0.8753 0.4599
H 0.5690 -1.7739 -2.9418
H 2.1233 -0.6075 0.4003
C -1.2092 0.3617 2.8004
H 2.5210 1.8701 -1.4664
O -1.2098 1.1543 3.7030
H 2.3247 -0.6829 -1.3555

Rotational constants (GHz): 0.971, 0.544, 0.479